**Computed bond strengths (gas phase, 298.15 K, some bonds left out, from a machine-learned potential, ±2 kJ/mol)**

NC(=O)CO[SiH3]

{"bond": "C-C", "radicals_formed": "N[C]=O + [CH2]O[SiH3]", "bond_dissociation_enthalpy_kj_per_mol": 359}
{"bond": "C-H", "radicals_formed": "NC(=O)[CH]O[SiH3] + [H]", "bond_dissociation_enthalpy_kj_per_mol": 364}
{"bond": "Si-H", "radicals_formed": "NC(=O)CO[SiH2] + [H]", "bond_dissociation_enthalpy_kj_per_mol": 389}
{"bond": "C-O", "radicals_formed": "[CH2]C(N)=O + [O][SiH3]", "bond_dissociation_enthalpy_kj_per_mol": 392}
{"bond": "C-N", "radicals_formed": "[NH2] + O=[C]CO[SiH3]", "bond_dissociation_enthalpy_kj_per_mol": 425}
{"bond": "O-Si", "radicals_formed": "NC(=O)C[O] + [SiH3]", "bond_dissociation_enthalpy_kj_per_mol": 469}
{"bond": "N-H", "radicals_formed": "[NH]C(=O)CO[SiH3] + [H]", "bond_dissociation_enthalpy_kj_per_mol": 479}

COCC=C(C1CC1)C(C)(C)C

{"bond": "C-O", "radicals_formed": "C[O] + [CH2]C=C(C1CC1)C(C)(C)C", "bond_dissociation_enthalpy_kj_per_mol": 296}
{"bond": "C-C", "radicals_formed": "COCC=C([C](C)C)C1CC1 + [CH3]", "bond_dissociation_enthalpy_kj_per_mol": 303}
{"bond": "C-H", "radicals_formed": "CO[CH]C=C(C1CC1)C(C)(C)C + [H]", "bond_dissociation_enthalpy_kj_per_mol": 338}
{"bond": "C-O", "radicals_formed": "[CH3] + CC(C)(C)C(=CC[O])C1CC1", "bond_dissociation_enthalpy_kj_per_mol": 350}
{"bond": "C-C", "radicals_formed": "COCC=[C]C1CC1 + C[C](C)C", "bond_dissociation_enthalpy_kj_per_mol": 374}
{"bond": "C-H", "radicals_formed": "COCC=C([C]1CC1)C(C)(C)C + [H]", "bond_dissociation_enthalpy_kj_per_mol": 386}
{"bond": "C-C", "radicals_formed": "[CH2]OC + [CH]=C(C1CC1)C(C)(C)C", "bond_dissociation_enthalpy_kj_per_mol": 391}
{"bond": "C-H", "radicals_formed": "[CH2]OCC=C(C1CC1)C(C)(C)C + [H]", "bond_dissociation_enthalpy_kj_per_mol": 402}
{"bond": "C-H", "radicals_formed": "[CH2]C(C)(C)C(=CCOC)C1CC1 + [H]", "bond_dissociation_enthalpy_kj_per_mol": 428}
{"bond": "C-C", "radicals_formed": "COCC=[C]C(C)(C)C + [CH]1CC1", "bond_dissociation_enthalpy_kj_per_mol": 429}
{"bond": "C-H", "radicals_formed": "COC[C]=C(C1CC1)C(C)(C)C + [H]", "bond_dissociation_enthalpy_kj_per_mol": 448}
{"bond": "C-H", "radicals_formed": "COCC=C(C1[CH]C1)C(C)(C)C + [H]", "bond_dissociation_enthalpy_kj_per_mol": 450}

CSc1cccc(NC(=O)CF)c1

{"bond": "C-S", "radicals_formed": "[CH3] + O=C(CF)Nc1cccc([S])c1", "bond_dissociation_enthalpy_kj_per_mol": 286}
{"bond": "C-S", "radicals_formed": "C[S] + O=C(CF)Nc1c[c]ccc1", "bond_dissociation_enthalpy_kj_per_mol": 364}
{"bond": "C-N", "radicals_formed": "CSc1cccc([NH])c1 + O=[C]CF", "bond_dissociation_enthalpy_kj_per_mol": 366}
{"bond": "C-C", "radicals_formed": "CSc1cccc(N[C]=O)c1 + [CH2]F", "bond_dissociation_enthalpy_kj_per_mol": 372}
{"bond": "C-H", "radicals_formed": "[CH2]Sc1cccc(NC(=O)CF)c1 + [H]", "bond_dissociation_enthalpy_kj_per_mol": 395}
{"bond": "C-H", "radicals_formed": "CSc1cccc(NC(=O)[CH]F)c1 + [H]", "bond_dissociation_enthalpy_kj_per_mol": 398}
{"bond": "N-H", "radicals_formed": "CSc1cccc([N]C(=O)CF)c1 + [H]", "bond_dissociation_enthalpy_kj_per_mol": 417}
{"bond": "C-F", "radicals_formed": "[CH2]C(=O)Nc1cccc(SC)c1 + [F]", "bond_dissociation_enthalpy_kj_per_mol": 453}
{"bond": "C-H", "radicals_formed": "CSc1[c]c(NC(=O)CF)ccc1 + [H]", "bond_dissociation_enthalpy_kj_per_mol": 470}
{"bond": "C-H", "radicals_formed": "CSc1c[c]cc(NC(=O)CF)c1 + [H]", "bond_dissociation_enthalpy_kj_per_mol": 472}
{"bond": "C-H", "radicals_formed": "CSc1[c]ccc(NC(=O)CF)c1 + [H]", "bond_dissociation_enthalpy_kj_per_mol": 476}
{"bond": "C-H", "radicals_formed": "CSc1cc[c]c(NC(=O)CF)c1 + [H]", "bond_dissociation_enthalpy_kj_per_mol": 477}
{"bond": "C-N", "radicals_formed": "CSc1c[c]ccc1 + [NH]C(=O)CF", "bond_dissociation_enthalpy_kj_per_mol": 481}

COC(=O)CC(=C=O)C(C)(C)C

{"bond": "C-H", "radicals_formed": "COC(=O)[CH]C(=C=O)C(C)(C)C + [H]", "bond_dissociation_enthalpy_kj_per_mol": 326}
{"bond": "C-C", "radicals_formed": "COC(=O)CC(=C=O)[C](C)C + [CH3]", "bond_dissociation_enthalpy_kj_per_mol": 326}
{"bond": "C-C", "radicals_formed": "CO[C]=O + [CH2]C(=C=O)C(C)(C)C", "bond_dissociation_enthalpy_kj_per_mol": 339}
{"bond": "C-C", "radicals_formed": "[CH2]C(=O)OC + CC(C)(C)[C]=C=O", "bond_dissociation_enthalpy_kj_per_mol": 354}
{"bond": "C-C", "radicals_formed": "COC(=O)C[C]=C=O + C[C](C)C", "bond_dissociation_enthalpy_kj_per_mol": 371}
{"bond": "C-H", "radicals_formed": "[CH2]OC(=O)CC(=C=O)C(C)(C)C + [H]", "bond_dissociation_enthalpy_kj_per_mol": 417}
{"bond": "C-O", "radicals_formed": "C[O] + CC(C)(C)C(=C=O)C[C]=O", "bond_dissociation_enthalpy_kj_per_mol": 418}
{"bond": "C-H", "radicals_formed": "[CH2]C(C)(C)C(=C=O)CC(=O)OC + [H]", "bond_dissociation_enthalpy_kj_per_mol": 427}

c1cc(Cc2ccc3ncnnc3n2)c2nnccc2c1

{"bond": "C-H", "radicals_formed": "[CH](c1ccc2ncnnc2n1)c1cccc2ccnnc12 + [H]", "bond_dissociation_enthalpy_kj_per_mol": 341}
{"bond": "C-C", "radicals_formed": "[CH2]c1cccc2ccnnc12 + [c]1ccc2ncnnc2n1", "bond_dissociation_enthalpy_kj_per_mol": 369}
{"bond": "C-C", "radicals_formed": "[c]1cccc2ccnnc12 + [CH2]c1ccc2ncnnc2n1", "bond_dissociation_enthalpy_kj_per_mol": 408}
{"bond": "C-H", "radicals_formed": "[c]1nnc2nc(Cc3cccc4ccnnc34)ccc2n1 + [H]", "bond_dissociation_enthalpy_kj_per_mol": 464}
{"bond": "C-H", "radicals_formed": "[c]1cc2cccc(Cc3ccc4ncnnc4n3)c2nn1 + [H]", "bond_dissociation_enthalpy_kj_per_mol": 464}
{"bond": "C-H", "radicals_formed": "[c]1cnnc2c(Cc3ccc4ncnnc4n3)cccc12 + [H]", "bond_dissociation_enthalpy_kj_per_mol": 467}
{"bond": "C-H", "radicals_formed": "[c]1cc(Cc2ccc3ncnnc3n2)c2nnccc2c1 + [H]", "bond_dissociation_enthalpy_kj_per_mol": 473}
{"bond": "C-H", "radicals_formed": "[c]1ccc(Cc2ccc3ncnnc3n2)c2nnccc12 + [H]", "bond_dissociation_enthalpy_kj_per_mol": 475}
{"bond": "C-H", "radicals_formed": "[c]1ccc2ccnnc2c1Cc1ccc2ncnnc2n1 + [H]", "bond_dissociation_enthalpy_kj_per_mol": 476}
{"bond": "C-H", "radicals_formed": "[c]1cc(Cc2cccc3ccnnc23)nc2nncnc12 + [H]", "bond_dissociation_enthalpy_kj_per_mol": 478}
{"bond": "C-H", "radicals_formed": "[c]1cc2ncnnc2nc1Cc1cccc2ccnnc12 + [H]", "bond_dissociation_enthalpy_kj_per_mol": 479}

NC(=O)CCBr

{"bond": "C-Br", "radicals_formed": "[CH2]CC(N)=O + [Br]", "bond_dissociation_enthalpy_kj_per_mol": 297}
{"bond": "C-C", "radicals_formed": "N[C]=O + [CH2]CBr", "bond_dissociation_enthalpy_kj_per_mol": 355}
{"bond": "C-C", "radicals_formed": "[CH2]C(N)=O + [CH2]Br", "bond_dissociation_enthalpy_kj_per_mol": 361}
{"bond": "C-H", "radicals_formed": "NC(=O)[CH]CBr + [H]", "bond_dissociation_enthalpy_kj_per_mol": 392}
{"bond": "C-H", "radicals_formed": "NC(=O)C[CH]Br + [H]", "bond_dissociation_enthalpy_kj_per_mol": 415}
{"bond": "C-N", "radicals_formed": "[NH2] + O=[C]CCBr", "bond_dissociation_enthalpy_kj_per_mol": 415}
{"bond": "N-H", "radicals_formed": "[NH]C(=O)CCBr + [H]", "bond_dissociation_enthalpy_kj_per_mol": 471}

CC(=O)C1CC(CO)CCC1=O

{"bond": "C-C", "radicals_formed": "C[C]=O + O=C1[CH]CC(CO)CC1", "bond_dissociation_enthalpy_kj_per_mol": 310}
{"bond": "C-C", "radicals_formed": "CC(=O)C1C[CH]CCC1=O + [CH2]O", "bond_dissociation_enthalpy_kj_per_mol": 361}
{"bond": "C-C", "radicals_formed": "[CH3] + O=[C]C1CC(CO)CCC1=O", "bond_dissociation_enthalpy_kj_per_mol": 361}
{"bond": "C-H", "radicals_formed": "CC(=O)[C]1CC(CO)CCC1=O + [H]", "bond_dissociation_enthalpy_kj_per_mol": 368}
{"bond": "C-H", "radicals_formed": "CC(=O)C1CC(CO)C[CH]C1=O + [H]", "bond_dissociation_enthalpy_kj_per_mol": 374}
{"bond": "C-O", "radicals_formed": "[CH2]C1CCC(=O)C(C(C)=O)C1 + [OH]", "bond_dissociation_enthalpy_kj_per_mol": 396}
{"bond": "C-H", "radicals_formed": "CC(=O)C1CC([CH]O)CCC1=O + [H]", "bond_dissociation_enthalpy_kj_per_mol": 400}
{"bond": "C-H", "radicals_formed": "[CH2]C(=O)C1CC(CO)CCC1=O + [H]", "bond_dissociation_enthalpy_kj_per_mol": 401}
{"bond": "C-H", "radicals_formed": "CC(=O)C1C[C](CO)CCC1=O + [H]", "bond_dissociation_enthalpy_kj_per_mol": 411}
{"bond": "C-H", "radicals_formed": "CC(=O)C1[CH]C(CO)CCC1=O + [H]", "bond_dissociation_enthalpy_kj_per_mol": 412}
{"bond": "C-H", "radicals_formed": "CC(=O)C1CC(CO)[CH]CC1=O + [H]", "bond_dissociation_enthalpy_kj_per_mol": 416}
{"bond": "O-H", "radicals_formed": "CC(=O)C1CC(C[O])CCC1=O + [H]", "bond_dissociation_enthalpy_kj_per_mol": 438}

C#Cc1ccc2nc(C(F)(F)F)[nH]c2c1

{"bond": "N-H", "radicals_formed": "C#Cc1ccc2c(c1)[N]C(C(F)(F)F)=N2 + [H]", "bond_dissociation_enthalpy_kj_per_mol": 414}
{"bond": "C-C", "radicals_formed": "C#Cc1ccc2n[c][nH]c2c1 + F[C](F)F", "bond_dissociation_enthalpy_kj_per_mol": 461}
{"bond": "C-H", "radicals_formed": "C#Cc1[c]cc2nc(C(F)(F)F)[nH]c2c1 + [H]", "bond_dissociation_enthalpy_kj_per_mol": 479}
{"bond": "C-H", "radicals_formed": "C#Cc1c[c]c2nc(C(F)(F)F)[nH]c2c1 + [H]", "bond_dissociation_enthalpy_kj_per_mol": 482}
{"bond": "C-H", "radicals_formed": "C#Cc1[c]c2[nH]c(C(F)(F)F)nc2cc1 + [H]", "bond_dissociation_enthalpy_kj_per_mol": 482}
{"bond": "C-F", "radicals_formed": "C#Cc1ccc2nc([C](F)F)[nH]c2c1 + [F]", "bond_dissociation_enthalpy_kj_per_mol": 496}
{"bond": "C-H", "radicals_formed": "[C]#Cc1ccc2nc(C(F)(F)F)[nH]c2c1 + [H]", "bond_dissociation_enthalpy_kj_per_mol": 546}
{"bond": "C-C", "radicals_formed": "[C]#C + FC(F)(F)c1nc2cc[c]cc2[nH]1", "bond_dissociation_enthalpy_kj_per_mol": 586}